Reaction enthalpies from bond strengths (calculated, isolated molecules, 298.15 K, bond dissociation enthalpies in kJ/mol, machine-learned potential, ±1.9 kJ/mol)

C#Cc1ccsn1 + O → C#CO + c1cnsc1
Broken: C-C in C#Cc1ccsn1 570.9, O-H in O 496.4
Formed: C-O in C#CO 512.3, C-H in c1cnsc1 464.3
ΔH = 1067.3 - 976.6 = 90.7 kJ/mol